**Calculated bonds broken and formed (gas phase, 298.15 K, bond dissociation enthalpies in kJ/mol, machine-learned potential, ±2 kJ/mol)**

OCc1noc(Br)n1 + S (hydrogen sulfide) → OCS + Brc1ncno1
Broken: C-C in OCc1noc(Br)n1 452.1, S-H in S (hydrogen sulfide) 380.5
Formed: C-S in OCS 304.6, C-H in Brc1ncno1 498.3
ΔH = 832.6 - 802.9 = 29.7 kJ/mol

NCN1CCC(Cl)C1 + Cl (hydrogen chloride) → ClCl (chlorine) + NCN1CCCC1
Broken: Cl-C in NCN1CCC(Cl)C1 345.8, Cl-H in Cl (hydrogen chloride) 431.1
Formed: Cl-Cl in ClCl (chlorine) 242.0, C-H in NCN1CCCC1 407.9
ΔH = 776.9 - 649.9 = 127.0 kJ/mol